Isomers of C4H9NS, calculated (gas phase, 298.15 K, ±0.7 kJ/mol)

isomer,ΔH relative to the lowest isomer listed (kJ/mol)
CS/C(C)=C\N,0.0
CS/C(C)=C/N,8.1